Bonds broken and formed (computed, gas phase, 298.15 K, bond dissociation enthalpies in kJ/mol, from a machine-learned potential, ±2 kJ/mol):

CP(C)CC(=O)C(F)(F)F + CCl → CP(C)C + O=C(CCl)C(F)(F)F: ΔH 18 kJ/mol
  broken: P-C in CP(C)CC(=O)C(F)(F)F 283, C-Cl in CCl 350
  formed: P-C in CP(C)C 311, C-Cl in O=C(CCl)C(F)(F)F 304